Isomers of C8H14O3S2, calculated (isolated molecules, 298.15 K, ±0.01 eV)

isomer: ΔH relative to the lowest isomer listed (eV)
C=C[C@@]1(S(C)(=O)=O)OCC[C@H](C)S1: 0.103
C=C[C@@]1(S(C)(=O)=O)OCC[C@@H](C)S1: 0.000